## Cube of single atoms of Br and K, K16Br2, calculated

Start (Å):
K 3.26 -0.03 0.03
K 6.40 0.06 -0.10
K 6.82 2.89 0.04
K 6.87 6.07 0.03
K 4.28 6.85 -0.07
K 1.07 6.79 0.02
K 0.01 4.63 0.08
K -0.05 -0.09 5.00
K 4.63 -0.07 6.81
K 6.85 1.10 6.77
K 6.79 4.23 6.87
K 6.02 6.84 6.72
K 2.75 6.75 6.80
K 0.08 6.55 6.75
K -0.12 3.23 6.82
Br 6.82 0.01 3.36
K 6.86 6.71 3.42
Br 0.11 6.78 3.46

Relaxed: K16Br2
Energy released: 12.6 eV, ±2%

Relaxed positions (Å):
K 2.55 3.64 -0.09
K 4.90 -0.27 -0.45
K 6.97 3.14 1.21
K 9.01 7.03 0.21
K 4.85 7.55 1.22
K 0.49 6.88 2.81
K -0.45 2.66 4.06
K 0.36 -0.24 0.35
K 3.41 0.14 3.40
K 7.11 1.50 5.23
K 5.42 5.00 8.20
K 4.16 8.69 5.66
K 3.88 4.45 4.19
K 0.83 5.72 7.32
K 2.70 1.56 7.60
Br 6.46 0.16 2.34
K 8.03 6.16 4.55
Br -1.26 5.54 4.99

Heated to 2200 K, 1.5 ps at each temperature: K13Br2 and 3 K

* * *

## Pair of linked rings of single atoms of C and H, C12H12

Start (Å):
H 1.91 0.07 -0.02
C 1.46 0.96 0.12
H 0.86 1.53 0.01
C 0.04 1.68 0.01
H -0.87 1.52 -0.06
C -1.46 0.93 -0.08
H -1.75 0.01 0.02
C -1.56 -0.93 -0.06
H -0.93 -1.53 0.09
C -0.08 -1.76 -0.04
H 0.89 -1.40 0.02
C 1.55 -0.87 -0.04
H 3.72 -0.01 -0.10
C 3.32 -0.13 0.89
H 2.67 0.05 1.58
C 1.89 0.08 1.74
H 0.89 -0.03 1.62
C 0.25 -0.05 0.82
H 0.03 0.04 -0.04
C 0.15 0.04 -0.82
H 0.78 -0.01 -1.62
C 1.76 0.04 -1.73
H 2.69 0.01 -1.44
C 3.33 0.01 -0.85

Relaxed: C6H6 and 3 C2H2
Energy released: 10243 kJ/mol, ±2%

* * *

## Snake of single atoms of P, P12

Start (Å):
P (-0.02, -0.04, 0.07); P (0.98, 1.63, 0.02); P (2.32, 2.43, -0.01); P (3.72, 1.24, 0.02); P (4.74, -0.23, -0.09); P (5.70, -1.61, 0.05); P (7.29, -2.46, -0.02); P (8.53, -1.14, 0.08); P (9.48, 0.49, -0.02); P (10.56, 1.94, 0.05); P (12.15, 2.21, -0.02); P (13.22, 0.89, 0.00)

Relaxed: P8 and 2 P2
Energy released: 26.4 eV, ±2%

Relaxed positions (Å):
P 3.55 -0.29 1.10
P 2.49 1.24 1.45
P 4.63 3.96 1.29
P 6.21 3.18 0.59
P 6.12 -0.32 -1.85
P 5.92 -2.31 -1.28
P 6.70 -2.62 0.67
P 7.44 -0.85 1.46
P 6.97 0.44 -0.10
P 7.95 2.36 -0.19
P 10.77 1.13 -1.56
P 9.94 -0.57 -1.46

Heated to 2200 K, 1.5 ps at each temperature: P6 and 3 P2